## Calculated geometry (gas phase, Å, at the energy minimum)

45
C14H24N4O3
C -0.093 0.379 0.327
H -1.995 -2.957 -4.227
H 2.841 -0.200 0.297
C -1.449 -2.304 -3.546
O 2.529 3.293 1.710
H -2.453 -3.019 -1.789
H 1.369 4.578 -1.086
N -0.446 0.578 3.234
H 3.528 -1.587 1.145
H -1.262 -1.362 -4.058
H 0.410 0.488 3.769
H 1.320 -3.626 0.646
C -3.632 -1.450 -2.602
C 0.556 1.427 1.204
C 0.240 -0.992 0.359
H -3.048 0.349 -2.825
H -1.186 0.707 3.912
H -0.332 -2.857 -0.537
C -2.267 -2.057 -2.278
H -0.493 -2.771 -3.313
H 0.251 -3.218 1.996
C 2.701 -1.258 0.516
C 1.216 -3.006 1.537
H 3.077 4.555 -0.600
C 2.051 4.594 -0.240
H 1.041 3.018 2.934
N 0.839 2.594 0.395
H 2.749 -1.805 -0.427
N -1.712 0.092 -1.299
C -1.475 -1.214 -1.310
H -4.179 -1.274 -1.670
H -1.352 1.979 2.025
H 1.340 -0.979 2.154
H -4.201 -2.167 -3.195
O -3.553 -0.269 -3.370
O 0.091 2.906 3.086
N -1.022 0.879 -0.474
H 1.926 5.523 0.311
H 0.213 2.776 -0.372
C -0.352 1.758 2.402
H 1.999 -3.307 2.233
H 1.509 1.074 1.597
C 1.363 -1.526 1.212
C 1.835 3.446 0.708
C -0.495 -1.789 -0.490

Structure: CC(=O)N[C@H](c1nnc([C@H](C)CO)cc1C(C)C)[C@@H](N)O